**Conformers of C=CC[C@H]1C=C[C@@H](F)C=C1 (calculated, isolated molecules, atoms numbered as in the SMILES, hydrogens last, ±0.004 eV)**

conformer  shape                               ΔE (eV)
1          C1-C2-C3-C4 117°; C2-C3-C4-C5 170°  0.000
2          C1-C2-C3-C4 124°; C2-C3-C4-C5 -60°  0.015
3          C1-C2-C3-C4 114°; C2-C3-C4-C5 62°   0.026
4          C1-C2-C3-C4 10°; C2-C3-C4-C5 69°    0.046
5          C1-C2-C3-C4 0°; C2-C3-C4-C5 -64°    0.082